Computed bond strengths (gas phase, 298.15 K, machine-learned potential, ±0.5 kcal/mol)

CC(C)(C)c1cc([N+](=O)[O-])n[nH]1

| bond | radicals formed | bond dissociation enthalpy (kcal/mol) |
| --- | --- | --- |
| C-H | CC(C)(C)c1[c]c([N+](=O)[O-])n[nH]1 + [H] (hydrogen atom) | 122.5 |
| C-C | C[C](C)C (tert-butyl radical) + O=[N+]([O-])c1c[c][nH]n1 | 109.2 |
| N-H | CC(C)(C)C1=CC([N+](=O)[O-])=N[N]1 + [H] (hydrogen atom) | 108.3 |
| C-H | [CH2]C(C)(C)c1cc([N+](=O)[O-])n[nH]1 + [H] (hydrogen atom) | 102.1 |
| C-C | [CH3] (methyl radical) + C[C](C)c1cc([N+](=O)[O-])n[nH]1 | 76.4 |
| C-N | CC(C)(C)c1c[c]n[nH]1 + O=[N+][O-] | 74.8 |

C=CC(O)Cc1ccccc1

| bond | radicals formed | bond dissociation enthalpy (kcal/mol) |
| --- | --- | --- |
| C-H | C=CC(O)Cc1cc[c]cc1 + [H] (hydrogen atom) | 113.0 |
| C-H | C=CC(O)Cc1[c]cccc1 + [H] (hydrogen atom) | 112.9 |
| C-H | C=CC(O)Cc1c[c]ccc1 + [H] (hydrogen atom) | 112.9 |
| C-H | [CH]=CC(O)Cc1ccccc1 + [H] (hydrogen atom) | 111.5 |
| C-H | C=[C]C(O)Cc1ccccc1 + [H] (hydrogen atom) | 109.0 |
| O-H | C=CC([O])Cc1ccccc1 + [H] (hydrogen atom) | 107.0 |
| C-C | [CH2]C(O)C=C + [c]1ccccc1 (phenyl radical) | 104.6 |
| C-C | [CH]=C (vinyl radical) + O[CH]Cc1ccccc1 | 97.3 |
| C-H | C=CC(O)[CH]c1ccccc1 + [H] (hydrogen atom) | 90.8 |
| C-O | C=C[CH]Cc1ccccc1 + [OH] (hydroxyl radical) | 82.4 |
| C-H | C=C[C](O)Cc1ccccc1 + [H] (hydrogen atom) | 79.9 |
| C-C | C=C[CH]O + [CH2]c1ccccc1 (benzyl radical) | 60.0 |

O=S(=O)(NC1CCSCC1)C1CCCN1

| bond | radicals formed | bond dissociation enthalpy (kcal/mol) |
| --- | --- | --- |
| N-H | O=S(=O)([N]C1CCSCC1)C1CCCN1 + [H] (hydrogen atom) | 100.2 |
| C-H | O=S(=O)(NC1[CH]CSCC1)C1CCCN1 + [H] (hydrogen atom) | 99.3 |
| C-H | O=S(=O)(NC1CCSCC1)C1C[CH]CN1 + [H] (hydrogen atom) | 98.3 |
| C-H | O=S(=O)(NC1CCSCC1)C1[CH]CCN1 + [H] (hydrogen atom) | 97.4 |
| C-H | O=S(=O)(N[C]1CCSCC1)C1CCCN1 + [H] (hydrogen atom) | 97.3 |
| C-H | O=S(=O)(NC1C[CH]SCC1)C1CCCN1 + [H] (hydrogen atom) | 93.9 |
| N-H | O=S(=O)(NC1CCSCC1)C1CCC[N]1 + [H] (hydrogen atom) | 93.8 |
| C-H | O=S(=O)(NC1CCSCC1)C1CC[CH]N1 + [H] (hydrogen atom) | 92.4 |
| C-N | [NH]S(=O)(=O)C1CCCN1 + [CH]1CCSCC1 | 90.0 |
| C-H | O=S(=O)(NC1CCSCC1)[C]1CCCN1 + [H] (hydrogen atom) | 89.5 |
| N-S | O=[S](=O)C1CCCN1 + [NH]C1CCSCC1 | 69.1 |
| C-S | O=[S](=O)NC1CCSCC1 + [CH]1CCCN1 | 68.6 |

CC(C)CC(=O)CC#N

| bond | radicals formed | bond dissociation enthalpy (kcal/mol) |
| --- | --- | --- |
| C-C | [CH2]C(=O)CC(C)C + [C]#N | 113.0 |
| C-H | [CH2]C(C)CC(=O)CC#N + [H] (hydrogen atom) | 102.0 |
| C-H | C[C](C)CC(=O)CC#N + [H] (hydrogen atom) | 96.5 |
| C-H | CC(C)[CH]C(=O)CC#N + [H] (hydrogen atom) | 91.3 |
| C-H | CC(C)CC(=O)[CH]C#N + [H] (hydrogen atom) | 89.5 |
| C-C | [CH3] (methyl radical) + C[CH]CC(=O)CC#N | 88.6 |
| C-C | [CH2]C(C)C + N#CC[C]=O | 87.1 |
| C-C | C[CH]C (isopropyl radical) + [CH2]C(=O)CC#N | 82.2 |
| C-C | CC(C)C[C]=O + [CH2]C#N | 74.9 |

Fc1cccc2ccc(Cl)cc12

| bond | radicals formed | bond dissociation enthalpy (kcal/mol) |
| --- | --- | --- |
| C-F | [F] (fluorine atom) + Clc1ccc2ccc[c]c2c1 | 126.5 |
| C-H | Fc1cccc2ccc(Cl)[c]c12 + [H] (hydrogen atom) | 116.0 |
| C-H | Fc1[c]ccc2ccc(Cl)cc12 + [H] (hydrogen atom) | 115.6 |
| C-H | Fc1cccc2c[c]c(Cl)cc12 + [H] (hydrogen atom) | 114.6 |
| C-H | Fc1cc[c]c2ccc(Cl)cc12 + [H] (hydrogen atom) | 114.1 |
| C-H | Fc1cccc2[c]cc(Cl)cc12 + [H] (hydrogen atom) | 113.6 |
| C-H | Fc1c[c]cc2ccc(Cl)cc12 + [H] (hydrogen atom) | 113.3 |
| C-Cl | Fc1cccc2cc[c]cc12 + [Cl] (chlorine atom) | 96.9 |

C=Cc1ccc([SiH3])cc1

| bond | radicals formed | bond dissociation enthalpy (kcal/mol) |
| --- | --- | --- |
| C-C | [CH]=C (vinyl radical) + [SiH3]c1cc[c]cc1 | 115.8 |
| C-H | C=Cc1[c]cc([SiH3])cc1 + [H] (hydrogen atom) | 111.9 |
| C-H | C=Cc1c[c]c([SiH3])cc1 + [H] (hydrogen atom) | 111.2 |
| C-H | [CH]=Cc1ccc([SiH3])cc1 + [H] (hydrogen atom) | 111.0 |
| C-H | C=[C]c1ccc([SiH3])cc1 + [H] (hydrogen atom) | 102.8 |
| C-Si | C=Cc1cc[c]cc1 + [SiH3] | 98.2 |
| Si-H | C=Cc1ccc([SiH2])cc1 + [H] (hydrogen atom) | 89.9 |

C=CN(C)Cc1ccc(N)cc1

| bond | radicals formed | bond dissociation enthalpy (kcal/mol) |
| --- | --- | --- |
| C-H | [CH]=CN(C)Cc1ccc(N)cc1 + [H] (hydrogen atom) | 113.1 |
| C-H | C=CN(C)Cc1c[c]c(N)cc1 + [H] (hydrogen atom) | 113.0 |
| C-H | C=CN(C)Cc1[c]cc(N)cc1 + [H] (hydrogen atom) | 112.6 |
| C-H | C=[C]N(C)Cc1ccc(N)cc1 + [H] (hydrogen atom) | 106.7 |
| C-N | C=CN(C)Cc1cc[c]cc1 + [NH2] (amino radical) | 104.2 |
| C-N | [CH]=C (vinyl radical) + C[N]Cc1ccc(N)cc1 | 97.4 |
| C-C | [CH2]N(C)C=C + Nc1cc[c]cc1 | 94.4 |
| C-H | [CH2]N(C=C)Cc1ccc(N)cc1 + [H] (hydrogen atom) | 91.5 |
| N-H | C=CN(C)Cc1ccc([NH])cc1 + [H] (hydrogen atom) | 90.5 |
| C-H | C=CN(C)[CH]c1ccc(N)cc1 + [H] (hydrogen atom) | 83.3 |
| C-N | C=C[N]Cc1ccc(N)cc1 + [CH3] (methyl radical) | 70.5 |
| C-N | C=C[N]C + [CH2]c1ccc(N)cc1 | 57.4 |

N#Cc1ccnc(-c2ccccc2)c1

| bond | radicals formed | bond dissociation enthalpy (kcal/mol) |
| --- | --- | --- |
| C-C | [C]#N + [c]1ccnc(-c2ccccc2)c1 | 131.1 |
| C-H | N#Cc1[c]cnc(-c2ccccc2)c1 + [H] (hydrogen atom) | 115.6 |
| C-C | N#Cc1c[c]ncc1 + [c]1ccccc1 (phenyl radical) | 115.1 |
| C-H | N#Cc1[c]c(-c2ccccc2)ncc1 + [H] (hydrogen atom) | 113.4 |
| C-H | N#Cc1ccnc(-c2cc[c]cc2)c1 + [H] (hydrogen atom) | 113.0 |
| C-H | N#Cc1ccnc(-c2c[c]ccc2)c1 + [H] (hydrogen atom) | 112.8 |
| C-H | N#Cc1ccnc(-c2[c]cccc2)c1 + [H] (hydrogen atom) | 111.5 |
| C-H | N#Cc1c[c]nc(-c2ccccc2)c1 + [H] (hydrogen atom) | 107.6 |